# Electron affinities of radicals, computed (isolated molecules, 298.15 K, from a machine-learned potential, ±2 kJ/mol)

radical,anion,electron affinity (kJ/mol)
CN(C)c1ccc2ccc(C[NH])nc2c1,CN(C)c1ccc2ccc(C[NH-])nc2c1,114.0
CN(C)c1ccc2ccc([S])cc2n1,CN(C)c1ccc2ccc([S-])cc2n1,240.3
CN(C)c1ccc2ccc([S])nc2c1,CN(C)c1ccc2ccc([S-])nc2c1,263.6
CN(C)c1ccc2ccc([O])nc2c1,CN(C)c1ccc2ccc([O-])nc2c1,276.9